Conformers, calculated (gas phase, atoms numbered as in the SMILES, hydrogens last, ±0.4 kJ/mol)

CP(C)N1CCC(CC(=O)[C@H]2CCCc3cncnc32)CC1

conformer,shape,relative energy (kJ/mol)
1,C1-P2-N4-C5 62°; C6-C7-C8-C9 69°; C7-C8-C9-O10 13°; C8-C9-C11-C12 -170°; P2 on N4 equatorial; C8 on C7 equatorial,0.0
2,C1-P2-N4-C5 -100°; C6-C7-C8-C9 173°; C7-C8-C9-O10 -27°; C8-C9-C11-C12 -84°; P2 on N4 equatorial; C8 on C7 equatorial,0.3
3,C1-P2-N4-C5 -102°; C6-C7-C8-C9 62°; C7-C8-C9-O10 63°; C8-C9-C11-C12 149°; P2 on N4 equatorial; C8 on C7 equatorial,4.7
4,C1-P2-N4-C5 170°; C6-C7-C8-C9 69°; C7-C8-C9-O10 -88°; C8-C9-C11-C12 -168°; P2 on N4 equatorial; C8 on C7 equatorial,10.6
5,C1-P2-N4-C5 168°; C6-C7-C8-C9 170°; C7-C8-C9-O10 -11°; C8-C9-C11-C12 -123°; P2 on N4 equatorial; C8 on C7 equatorial,14.3

CP(C)N1CC[C@H](NC(=O)[C@@H]2CCCCN2)O[C@H]2CCS[C@@H]21

conformer,shape,relative energy (kJ/mol)
1,C1-P2-N4-C5 141°; C6-C7-N8-C9 99°; C7-N8-C9-O10 -7°; N8-C9-C11-C12 146°; C9 on C11 equatorial,0.0
2,C1-P2-N4-C5 -70°; C6-C7-N8-C9 78°; C7-N8-C9-O10 0°; N8-C9-C11-C12 99°; C9 on C11 equatorial,2.3
3,C1-P2-N4-C5 -69°; C6-C7-N8-C9 -68°; C7-N8-C9-O10 12°; N8-C9-C11-C12 100°; C9 on C11 equatorial,4.2
4,C1-P2-N4-C5 -71°; C6-C7-N8-C9 80°; C7-N8-C9-O10 -6°; N8-C9-C11-C12 149°; C9 on C11 equatorial,5.7
5,C1-P2-N4-C5 -70°; C6-C7-N8-C9 81°; C7-N8-C9-O10 -8°; N8-C9-C11-C12 -14°; C9 on C11 equatorial,11.8